Computed deprotonation enthalpies of N#CNc1nc[nH]n1 (gas phase, 298.15 K, ±0.5 kcal/mol)

ion formed         atom  deprotonation enthalpy (kcal/mol)
N#CNc1nc[n-]n1     N     332.1
N#C[N-]c1nc[nH]n1  N     334.0